Reaction energies, computed (isolated molecules, 298.15 K, from a machine-learned potential, ±0.7 kcal/mol)

{"reaction": "C1=CC=CC(Cc2ccccc2)C=C1 + BrBr -> BrC1C=CC(Cc2ccccc2)C=CC1Br", "delta_h_kcal_per_mol": -16.8}
{"reaction": "C1=CC=CC(Cc2ccccc2)C=C1 + O -> OC1C=CC=CC(Cc2ccccc2)C1", "delta_h_kcal_per_mol": -2.7}
{"reaction": "C1=CC=CC(Cc2ccccc2)C=C1 + [H][H] -> C1=CCCC(Cc2ccccc2)C=C1", "delta_h_kcal_per_mol": -21.3}
{"reaction": "C1=CC=CC(Cc2ccccc2)C=C1 + ClCl -> Clc1ccccc1CC1C=CC=CC=C1 + Cl", "delta_h_kcal_per_mol": -30.0}
{"reaction": "C=C(C)C1C=CC=CC=C1 + C=C -> C=C(C)C1C=CC2C=CC1CC2", "delta_h_kcal_per_mol": -31.3}
{"reaction": "C=C(C)C1C=CC=CC=C1 + BrBr -> C=C(C)C1C=CC(Br)C(Br)C=C1", "delta_h_kcal_per_mol": -18.5}
{"reaction": "C=C(C)C1C=CC=CC=C1 + ClCl -> C=C(C)C1(Cl)C=CC=CC=C1 + Cl", "delta_h_kcal_per_mol": -31.1}
{"reaction": "C=C(C)C1C=CC=CC=C1 + C -> C=CC + CC1C=CC=CC=C1", "delta_h_kcal_per_mol": 1.8}
{"reaction": "C=CC1C=CC=CC=C1 + C -> C=C + CC1C=CC=CC=C1", "delta_h_kcal_per_mol": 2.6}
{"reaction": "C=CC1C=CC=CC=C1 + O -> C=CC1C=CC=CCC1O", "delta_h_kcal_per_mol": -6.2}
{"reaction": "C=CC1C=CC=CC=C1 + Cl -> C=CC1C=CCC(Cl)C=C1", "delta_h_kcal_per_mol": -4.4}
{"reaction": "C=CC1C=CC=CC=C1 + [H][H] -> CCC1C=CC=CC=C1", "delta_h_kcal_per_mol": -32.5}
{"reaction": "C=CCC1C=CC=CC=C1 + ClCl -> C=CCC1(Cl)C=CC=CC=C1 + Cl", "delta_h_kcal_per_mol": -29.5}
{"reaction": "C=CCC1C=CC=CC=C1 + Cl -> C=CCC1C=CC=CC(Cl)C1", "delta_h_kcal_per_mol": -8.3}
{"reaction": "C=CCC1C=CC=CC=C1 + ClCl -> C=CC(Cl)C1C=CC=CC=C1 + Cl", "delta_h_kcal_per_mol": -30.1}
{"reaction": "C=CCC1C=CC=CC=C1 + Br -> CC(Br)CC1C=CC=CC=C1", "delta_h_kcal_per_mol": -19.3}
{"reaction": "CC(=O)C1C=CC=CC=C1 + O -> CC(=O)C1C=CC=CCC1O", "delta_h_kcal_per_mol": -3.9}
{"reaction": "CC(=O)C1C=CC=CC=C1 + C=C -> CC(=O)C1C=CC2C=CC1CC2", "delta_h_kcal_per_mol": -28.1}
{"reaction": "CC(=O)C1C=CC=CC=C1 + Cl -> CC(=O)C1C=CC=CC(Cl)C1", "delta_h_kcal_per_mol": -8.8}
{"reaction": "CC(=O)C1C=CC=CC=C1 + BrBr -> CC(=O)C1C=CC=CC(Br)C1Br", "delta_h_kcal_per_mol": -20.7}
{"reaction": "CC(=O)OC1C=CC=CC=C1 + Cl -> CC(=O)OC1C=CCC(Cl)C=C1", "delta_h_kcal_per_mol": -2.5}
{"reaction": "CC(=O)OC1C=CC=CC=C1 + Br -> CC(=O)OC1C=CCC(Br)C=C1", "delta_h_kcal_per_mol": -4.4}
{"reaction": "CC(=O)OC1C=CC=CC=C1 + [H][H] -> CC(=O)OC1C=CCCC=C1", "delta_h_kcal_per_mol": -15.7}
{"reaction": "CC(=O)OC1C=CC=CC=C1 + C -> CC + O=COC1C=CC=CC=C1", "delta_h_kcal_per_mol": 10.9}